**Conformers (calculated, gas phase, atoms numbered as in the SMILES, hydrogens last, from a machine-learned potential, ±0.4 kJ/mol)**

Cc1cccc2c1C[C@@H](CCc1cncnn1)N2:

conformer: shape | energy above the lowest (kJ/mol)
1: C8-C9-C10-C11 65°; C9-C10-C11-C12 -76°; C10-C11-C12-C13 132° | 0.0
2: C8-C9-C10-C11 169°; C9-C10-C11-C12 56°; C10-C11-C12-C13 89° | 0.6
3: C8-C9-C10-C11 68°; C9-C10-C11-C12 -76°; C10-C11-C12-C13 125° | 5.5
4: C8-C9-C10-C11 178°; C9-C10-C11-C12 -180°; C10-C11-C12-C13 91° | 8.8

Cc1cccc2c1C[C@@H](NO)[C@H]2C(C)C:

1: C8-C9-N10-O11 -164°; C9-N10-O11-H26 -127°; C9-C12-C13-C14 -173° | 0.0
2: C8-C9-N10-O11 -72°; C9-N10-O11-H26 126°; C9-C12-C13-C14 -173° | 2.1
3: C8-C9-N10-O11 -56°; C9-N10-O11-H26 -127°; C9-C12-C13-C14 72° | 3.2
4: C8-C9-N10-O11 -54°; C9-N10-O11-H26 -126°; C9-C12-C13-C14 154° | 9.6
5: C8-C9-N10-O11 -79°; C9-N10-O11-H26 126°; C9-C12-C13-C14 -46° | 9.9

Cc1cccc2c1CC[C@@H](C)C2:

1: differs in other angles | 0.0
2: differs in other angles | 3.5
3: differs in other angles | 13.1
4: differs in other angles | 13.2

Cc1cccc2c1CCC[C@@H]2B(O)O:

1: C10-C11-B12-O13 -140°; C11-B12-O13-H28 2°; C11-B12-O14-H29 179° | 0.0
2: C10-C11-B12-O13 11°; C11-B12-O13-H28 -3°; C11-B12-O14-H29 -178° | 14.2
3: C10-C11-B12-O13 131°; C11-B12-O13-H28 -1°; C11-B12-O14-H29 -179° | 15.1
4: C10-C11-B12-O13 138°; C11-B12-O13-H28 179°; C11-B12-O14-H29 -177° | 25.2

Cc1cccc2c1N[C@@H](OC(F)(F)F)C[C@@H](C(=O)O)[C@@H]2NO:

1: N8-C9-O10-C11 -95°; C9-O10-C11-F12 173°; C15-C16-C17-O18 9°; C16-C17-O19-H34 0°; C16-C20-N21-O22 51°; hydrogen bond O19-H···O22 1.86 Å | 0.0
2: N8-C9-O10-C11 -97°; C9-O10-C11-F12 -67°; C15-C16-C17-O18 -4°; C16-C17-O19-H34 -2°; C16-C20-N21-O22 173° | 1.6
3: N8-C9-O10-C11 -96°; C9-O10-C11-F12 -66°; C15-C16-C17-O18 -114°; C16-C17-O19-H34 -179°; C16-C20-N21-O22 73° | 5.8
4: N8-C9-O10-C11 -92°; C9-O10-C11-F12 -67°; C15-C16-C17-O18 136°; C16-C17-O19-H34 -178°; C16-C20-N21-O22 -43°; hydrogen bond N21-H···O18 2.19 Å | 5.9
5: N8-C9-O10-C11 -97°; C9-O10-C11-F12 53°; C15-C16-C17-O18 119°; C16-C17-O19-H34 -179°; C16-C20-N21-O22 124° | 12.9

Cc1cccc2c1N[C@@H](OC(F)(F)F)C[C@@H](C(=O)O)[C@H]2NO:

1: N8-C9-O10-C11 -112°; C9-O10-C11-F12 58°; C15-C16-C17-O18 -3°; C16-C17-O19-H34 179°; C16-C20-N21-O22 -170° | 0.0
2: N8-C9-O10-C11 -126°; C9-O10-C11-F12 -58°; C15-C16-C17-O18 -14°; C16-C17-O19-H34 -5°; C16-C20-N21-O22 -72° | 1.2
3: N8-C9-O10-C11 -112°; C9-O10-C11-F12 -62°; C15-C16-C17-O18 170°; C16-C17-O19-H34 -179°; C16-C20-N21-O22 -168° | 2.1
4: N8-C9-O10-C11 -107°; C9-O10-C11-F12 -62°; C15-C16-C17-O18 -53°; C16-C17-O19-H34 180°; C16-C20-N21-O22 -71° | 7.4
5: N8-C9-O10-C11 -107°; C9-O10-C11-F12 176°; C15-C16-C17-O18 -169°; C16-C17-O19-H34 -179°; C16-C20-N21-O22 -72° | 8.7